Tautomeric equilibria (calculated, isolated molecules, 298.15 K, machine-learned potential, ±0.02 eV)

{"tautomer_a": "OCN=C(O)OCC(F)(F)F", "tautomer_b": "O=C(NCO)OCC(F)(F)F", "delta_h_a_to_b_ev": -0.833, "delta_g_a_to_b_ev": -0.851}
{"tautomer_a": "CS(=O)(=O)c1cccc(C=CC=C(O)O)c1", "tautomer_b": "CS(=O)(=O)c1cccc(C=CCC(=O)O)c1", "delta_h_a_to_b_ev": -0.817, "delta_g_a_to_b_ev": -0.818}
{"tautomer_a": "C=C(O)OC1CN(C(=O)O)CCO1", "tautomer_b": "CC(=O)OC1CN(C(=O)O)CCO1", "delta_h_a_to_b_ev": -1.110, "delta_g_a_to_b_ev": -1.109}
{"tautomer_a": "Cc1ccc(NC(O)=Nc2ccncc2)cc1", "tautomer_b": "Cc1ccc(NC(=O)Nc2ccncc2)cc1", "delta_h_a_to_b_ev": -0.579, "delta_g_a_to_b_ev": -0.583}
{"tautomer_a": "Cc1ccc(N=C(O)Nc2ccncc2)cc1", "tautomer_b": "Cc1ccc(NC(=O)Nc2ccncc2)cc1", "delta_h_a_to_b_ev": -0.551, "delta_g_a_to_b_ev": -0.553}
{"tautomer_a": "Cc1ccc(N=C(O)N=c2cc[nH]cc2)cc1", "tautomer_b": "Cc1ccc(NC(=O)Nc2ccncc2)cc1", "delta_h_a_to_b_ev": -1.095, "delta_g_a_to_b_ev": -1.121}
{"tautomer_a": "Cc1ccc(NC(=O)N=c2cc[nH]cc2)cc1", "tautomer_b": "Cc1ccc(NC(=O)Nc2ccncc2)cc1", "delta_h_a_to_b_ev": -0.447, "delta_g_a_to_b_ev": -0.457}
{"tautomer_a": "CC(O)=NCCCc1ccccc1", "tautomer_b": "CC(=O)NCCCc1ccccc1", "delta_h_a_to_b_ev": -0.545, "delta_g_a_to_b_ev": -0.571}
{"tautomer_a": "C=C(O)NCCCc1ccccc1", "tautomer_b": "CC(=O)NCCCc1ccccc1", "delta_h_a_to_b_ev": -1.103, "delta_g_a_to_b_ev": -1.132}
{"tautomer_a": "NC(O)=C1CCCC([N+](=O)[O-])O1", "tautomer_b": "NC(=O)C1CCCC([N+](=O)[O-])O1", "delta_h_a_to_b_ev": -1.099, "delta_g_a_to_b_ev": -1.091}
{"tautomer_a": "NC(=O)C1CCCC(=[N+]([O-])O)O1", "tautomer_b": "NC(=O)C1CCCC([N+](=O)[O-])O1", "delta_h_a_to_b_ev": -0.425, "delta_g_a_to_b_ev": -0.459}
{"tautomer_a": "N=C(O)C1CCCC([N+](=O)[O-])O1", "tautomer_b": "NC(=O)C1CCCC([N+](=O)[O-])O1", "delta_h_a_to_b_ev": -0.481, "delta_g_a_to_b_ev": -0.505}
{"tautomer_a": "N=C(O)C1CCCC(=[N+]([O-])O)O1", "tautomer_b": "NC(=O)C1CCCC([N+](=O)[O-])O1", "delta_h_a_to_b_ev": -1.115, "delta_g_a_to_b_ev": -1.117}
{"tautomer_a": "C=C(O)CCCCCOC(=C)O", "tautomer_b": "CC(=O)CCCCCOC(C)=O", "delta_h_a_to_b_ev": -1.727, "delta_g_a_to_b_ev": -1.750}
{"tautomer_a": "C=C(O)OCCCCC=C(C)O", "tautomer_b": "CC(=O)CCCCCOC(C)=O", "delta_h_a_to_b_ev": -1.553, "delta_g_a_to_b_ev": -1.635}
{"tautomer_a": "CC(=O)OCCCCC=C(C)O", "tautomer_b": "CC(=O)CCCCCOC(C)=O", "delta_h_a_to_b_ev": -0.342, "delta_g_a_to_b_ev": -0.392}
{"tautomer_a": "C=C(O)OCCCCCC(C)=O", "tautomer_b": "CC(=O)CCCCCOC(C)=O", "delta_h_a_to_b_ev": -1.130, "delta_g_a_to_b_ev": -1.211}
{"tautomer_a": "OC(=Nc1cnoc1)c1cccc2ccccc12", "tautomer_b": "O=C(Nc1cnoc1)c1cccc2ccccc12", "delta_h_a_to_b_ev": -0.597, "delta_g_a_to_b_ev": -0.589}
{"tautomer_a": "O=CC1C=CC2=NC(c3ccccc3)=NC2=C1", "tautomer_b": "O=Cc1ccc2nc(-c3ccccc3)[nH]c2c1", "delta_h_a_to_b_ev": -1.565, "delta_g_a_to_b_ev": -1.537}
{"tautomer_a": "OC=c1ccc2c(c1)N=C(c1ccccc1)N=2", "tautomer_b": "O=Cc1ccc2nc(-c3ccccc3)[nH]c2c1", "delta_h_a_to_b_ev": -1.230, "delta_g_a_to_b_ev": -1.234}
{"tautomer_a": "O=Cc1ccc2[nH]c(-c3ccccc3)nc2c1", "tautomer_b": "O=Cc1ccc2nc(-c3ccccc3)[nH]c2c1", "delta_h_a_to_b_ev": -0.004, "delta_g_a_to_b_ev": -0.006}
{"tautomer_a": "O=[N+]([O-])c1nn[nH]c1O", "tautomer_b": "O=[N+]([O-])c1n[nH]nc1O", "delta_h_a_to_b_ev": -0.089, "delta_g_a_to_b_ev": -0.089}
{"tautomer_a": "O=c1[nH][nH]nc1[N+](=O)[O-]", "tautomer_b": "O=[N+]([O-])c1n[nH]nc1O", "delta_h_a_to_b_ev": -0.793, "delta_g_a_to_b_ev": -0.763}
{"tautomer_a": "O=[N+]([O-])C1N=NN=C1O", "tautomer_b": "O=[N+]([O-])c1n[nH]nc1O", "delta_h_a_to_b_ev": -1.150, "delta_g_a_to_b_ev": -1.112}
{"tautomer_a": "[O-][N+](O)=C1N=NN=C1O", "tautomer_b": "O=[N+]([O-])c1n[nH]nc1O", "delta_h_a_to_b_ev": -1.084, "delta_g_a_to_b_ev": -1.073}
{"tautomer_a": "CSCN(C)C(O)=CC(C)C", "tautomer_b": "CSCN(C)C(=O)CC(C)C", "delta_h_a_to_b_ev": -1.048, "delta_g_a_to_b_ev": -1.065}
{"tautomer_a": "C=C(O)OCOc1cccc(C(=O)OC)c1", "tautomer_b": "COC(=O)c1cccc(OCOC(C)=O)c1", "delta_h_a_to_b_ev": -1.111, "delta_g_a_to_b_ev": -1.137}